# Conformers of N[C@@]1(NO)C[C@]1(C(=O)c1nc(CCO)n[nH]1)S(N)(=O)=O (calculated, isolated molecules, atoms numbered as in the SMILES, hydrogens last, from a machine-learned potential, ±0.004 eV)

conformer: shape, ΔE (eV)
1: H21-N1-C2-N3 55°; N1-C2-N3-O4 -55°; C2-N3-O4-H24 -98°; C5-C6-C7-O8 3°; C6-C7-C9-N10 -9°; hydrogen bond N18-H···N10 2.06 Å, 0.000
2: H21-N1-C2-N3 38°; N1-C2-N3-O4 -46°; C2-N3-O4-H24 -97°; C5-C6-C7-O8 177°; C6-C7-C9-N10 -12°; hydrogen bond O4-H···O19 2.00 Å; hydrogen bond O14-H···N15 2.18 Å, 0.001
3: H21-N1-C2-N3 -172°; N1-C2-N3-O4 69°; C2-N3-O4-H24 118°; C5-C6-C7-O8 -12°; C6-C7-C9-N10 -13°; hydrogen bond O14-H···N10 2.12 Å; hydrogen bond N18-H···N10 2.16 Å, 0.031
4: H21-N1-C2-N3 65°; N1-C2-N3-O4 -67°; C2-N3-O4-H24 127°; C5-C6-C7-O8 -43°; C6-C7-C9-N10 -15°; hydrogen bond N3-H···O20 2.09 Å; hydrogen bond O14-H···N15 2.14 Å, 0.099
5: H21-N1-C2-N3 65°; N1-C2-N3-O4 -54°; C2-N3-O4-H24 -93°; C5-C6-C7-O8 122°; C6-C7-C9-N10 9°; hydrogen bond O4-H···O19 1.95 Å; hydrogen bond O14-H···N10 2.05 Å, 0.105